# Isomers (computed, gas phase, 298.15 K)

## C4H5NO2S (±0.4 kcal/mol)

| isomer | relative enthalpy (kcal/mol) |
| --- | --- |
| NC(=O)C(=S)CC=O | 0.0 |
| C=CCC(=S)[N+](=O)[O-] | 86.8 |

## C5H11FO3 (±0.4 kcal/mol)

| isomer | relative enthalpy (kcal/mol) |
| --- | --- |
| OCCC(O)(O)CCF | 0.0 |
| OCCC[C@H](O)[C@@H](O)F | 0.8 |
| OC[C@H](O)[C@@H](O)CCF | 8.4 |
| OCC[C@H](O)[C@@H](O)CF | 9.8 |
| COCCC(O)(O)CF | 10.7 |
| CO[C@H](O)[C@@H](O)CCF | 11.1 |
| COC(O)(CCF)OC | 14.7 |
| COC[C@](O)(CF)OC | 25.9 |

## C11H12O3S (±0.2 kcal/mol)

| isomer | relative enthalpy (kcal/mol) |
| --- | --- |
| COc1ccc(COC(=O)/C=C\S)cc1 | 0.0 |
| COc1ccc(COC(=O)/C=C/S)cc1 | 1.6 |

## C5H9N3O2S (±0.2 kcal/mol)

| isomer | relative enthalpy (kcal/mol) |
| --- | --- |
| C[S@](=O)[C@@H](N)C(=O)NCC#N | 0.0 |
| C[S@](=O)[C@H](N)C(=O)NCC#N | 2.5 |

## C14H15N (±0.7 kcal/mol)

| isomer | relative enthalpy (kcal/mol) |
| --- | --- |
| C=Cc1ccc2ccc(C(C)C)nc2c1 | 0.0 |
| C=Cc1ccc2ccc(C(C)C)cc2n1 | 0.8 |
| CCc1ccc2ccc(C3CC3)cc2n1 | 8.9 |
| C#Cc1ccc2c(C(C)(C)C)c[nH]c2c1 | 27.6 |
| C#Cc1c[nH]c2cc(C(C)(C)C)ccc12 | 27.9 |

## C8H10O4 (±0.5 kcal/mol)

| isomer | relative enthalpy (kcal/mol) |
| --- | --- |
| O=C(O)CC[C@H](O)c1ccco1 | 0.0 |
| C=C/C=C(/C(=O)O)C(=O)CCO | 13.6 |
| COC(=O)[C@H](C=O)/C=C\C(C)=O | 16.3 |
| CCOc1occc1C(=O)OC | 17.7 |
| COC(=O)C1=C[C@H](OC(C)=O)C1 | 21.2 |
| C=CO[C@H](/C=C/C=O)C(=O)OC | 39.3 |
| COC(=O)/C=C\[C@H](C=O)[C@@H]1CO1 | 45.0 |
| C=C(CO/C=C/C(=O)O)[C@H]1CO1 | 47.7 |

## C13H16O (±0.2 kcal/mol)

| isomer | relative enthalpy (kcal/mol) |
| --- | --- |
| C=CC/C=C(\O)Cc1ccc(C)cc1 | 0.0 |
| C=CC/C=C(/O)Cc1ccc(C)cc1 | 2.0 |

## C17H28N2O2S2 (±0.3 kcal/mol)

| isomer | relative enthalpy (kcal/mol) |
| --- | --- |
| O=C(O[C@H]1SCC[C@H]2NCSC[C@@H]21)[C@H]1CCC[C@H]2CCCN[C@@H]21 | 0.0 |
| O=C(O[C@H]1SCC[C@H]2NCSC[C@@H]21)[C@@H]1CCC[C@@H]2CCCN[C@H]21 | 4.7 |
| O=C(O[C@H]1SCC[C@H]2NCSC[C@H]21)[C@@H]1CCC[C@H]2CCCN[C@@H]21 | 6.0 |
| O=C(O[C@H]1SCC[C@H]2NCSC[C@@H]21)[C@H]1CCC[C@@H]2CCCN[C@@H]21 | 10.0 |